Computed electron affinities of radicals (gas phase, 298.15 K, from a machine-learned potential, ±0.5 kcal/mol)

radical: anion, electron affinity (kcal/mol)
C=CC[N]C=CCC: C=CC[N-]C=CCC, 29.2